Computed conformers (isolated molecules, atoms numbered as in the SMILES, hydrogens last, from a machine-learned potential, ±0.004 eV)

**CC(C)CC(=N)[SiH3]**

conformer	shape	relative energy (eV)
1	C1-C2-C4-C5 175°; C2-C4-C5-N6 123°	0.000
2	C1-C2-C4-C5 -63°; C2-C4-C5-N6 -65°	0.023
3	C1-C2-C4-C5 -173°; C2-C4-C5-N6 71°	0.056
4	C1-C2-C4-C5 -63°; C2-C4-C5-N6 98°	0.068
5	C1-C2-C4-C5 68°; C2-C4-C5-N6 -84°	0.069

**CC(C)CC(=N)c1ccc(F)cc1**

conformer	shape	relative energy (eV)
1	C1-C2-C4-C5 176°; C2-C4-C5-N6 108°; C4-C5-C7-C8 -14°	0.000
2	C1-C2-C4-C5 59°; C2-C4-C5-N6 -118°; C4-C5-C7-C8 39°	0.043
3	C1-C2-C4-C5 -174°; C2-C4-C5-N6 73°; C4-C5-C7-C8 -169°	0.057
4	C1-C2-C4-C5 175°; C2-C4-C5-N6 -80°; C4-C5-C7-C8 15°	0.058

**CCC(=N)Br**

conformer	shape	relative energy (eV)
1	C1-C2-C3-N4 111°	0.000
2	C1-C2-C3-N4 109°	0.163

**CCC(=N)C(N)=O**

conformer	shape	relative energy (eV)
1	C1-C2-C3-N4 1°; C2-C3-C5-N6 -180°; C3-C5-N6-H14 -180°	0.000
2	C1-C2-C3-N4 105°; C2-C3-C5-N6 174°; C3-C5-N6-H14 4°	0.027
3	C1-C2-C3-N4 0°; C2-C3-C5-N6 0°; C3-C5-N6-H14 179°; hydrogen bond N4-H···O7 2.20 Å	0.146
4	C1-C2-C3-N4 0°; C2-C3-C5-N6 148°; C3-C5-N6-H14 -174°	0.224
5	C1-C2-C3-N4 114°; C2-C3-C5-N6 148°; C3-C5-N6-H14 -20°	0.233

**CCC(=N)CC(N)=O**

conformer	shape	relative energy (eV)
1	C1-C2-C3-N4 114°; C2-C3-C5-C6 104°; C3-C5-C6-N7 59°; C5-C6-N7-H17 -172°; hydrogen bond N7-H···N4 2.23 Å	0.000
2	C1-C2-C3-N4 -118°; C2-C3-C5-C6 147°; C3-C5-C6-N7 39°; C5-C6-N7-H17 -18°; hydrogen bond N7-H···N4 1.99 Å	0.017
3	C1-C2-C3-N4 5°; C2-C3-C5-C6 77°; C3-C5-C6-N7 36°; C5-C6-N7-H17 -180°	0.097
4	C1-C2-C3-N4 58°; C2-C3-C5-C6 70°; C3-C5-C6-N7 137°; C5-C6-N7-H17 -176°	0.138

**CCC(=N)CCC#N**

conformer	shape	relative energy (eV)
1	C1-C2-C3-N4 98°; C2-C3-C5-C6 174°; C3-C5-C6-C7 179°	0.000
2	C1-C2-C3-N4 -122°; C2-C3-C5-C6 172°; C3-C5-C6-C7 -180°	0.001
3	C1-C2-C3-N4 101°; C2-C3-C5-C6 157°; C3-C5-C6-C7 -69°	0.023
4	C1-C2-C3-N4 121°; C2-C3-C5-C6 -159°; C3-C5-C6-C7 69°	0.030
5	C1-C2-C3-N4 111°; C2-C3-C5-C6 -114°; C3-C5-C6-C7 63°	0.054